Electron affinities of radicals (computed, gas phase, 298.15 K, ±0.02 eV)

{"radical": "CS(=O)[C]1CCN1", "anion": "CS(=O)[C-]1CCN1", "electron_affinity_ev": 1.108}
{"radical": "[CH2]C(=O)NC(C)CCOC(C)=O", "anion": "[CH2-]C(=O)NC(C)CCOC(C)=O", "electron_affinity_ev": 1.747}
{"radical": "[CH2]S(=O)C1CCN1", "anion": "[CH2-]S(=O)C1CCN1", "electron_affinity_ev": 1.870}
{"radical": "NCCC(O)[CH]C(N)=O", "anion": "NCCC(O)[CH-]C(N)=O", "electron_affinity_ev": 1.906}
{"radical": "COC(=O)ONC1C[C]1C(C)=O", "anion": "COC(=O)ONC1C[C-]1C(C)=O", "electron_affinity_ev": 2.195}
{"radical": "[CH2]C(=O)OCCC(C)NC(C)=O", "anion": "[CH2-]C(=O)OCCC(C)NC(C)=O", "electron_affinity_ev": 2.290}
{"radical": "[CH2]C(=O)C1CC1NOC(=O)OC", "anion": "[CH2-]C(=O)C1CC1NOC(=O)OC", "electron_affinity_ev": 2.332}
{"radical": "NCC(C[S])CCO", "anion": "NCC(C[S-])CCO", "electron_affinity_ev": 2.428}
{"radical": "CC(=O)[N]C(C)CCOC(C)=O", "anion": "CC(=O)[N-]C(C)CCOC(C)=O", "electron_affinity_ev": 2.853}
{"radical": "CC#CC(C)([O])C#N", "anion": "CC#CC(C)([O-])C#N", "electron_affinity_ev": 3.062}
{"radical": "NCCC([O])CC(N)=O", "anion": "NCCC([O-])CC(N)=O", "electron_affinity_ev": 3.115}
{"radical": "[NH]C(=O)CC(O)CCN", "anion": "[NH-]C(=O)CC(O)CCN", "electron_affinity_ev": 3.331}